**Heats of reaction, computed (isolated molecules, 298.15 K, ±3 kJ/mol)**

reaction: type, reaction enthalpy (kJ/mol)
- CC(C)c1ccc(S)s1 + ClCl -> CC(C)c1sc(S)cc1Cl + Cl: chlorination of the aromatic ring, -119.5
- NC(=O)CSCC(=O)O + C -> CC(N)=O + CSCC(=O)O: exchange of groups with methane, 17.7
- FC(Cc1ccc(Cl)cc1)C(F)(F)F + O[N+](=O)[O-] -> O=[N+]([O-])c1cc(Cl)ccc1CC(F)C(F)(F)F + O: nitration of the aromatic ring with nitric acid, -113.0
- N#Cc1cc(CO)ccn1 + O[N+](=O)[O-] -> N#Cc1nccc(CO)c1[N+](=O)[O-] + O: nitration of the aromatic ring with nitric acid, -89.6
- O=C(NC1CNC2CCC2C1)C1CCCCCCC1 + C -> CC1CCCCCCC1 + O=CNC1CNC2CCC2C1: exchange of groups with methane, 33.9
- O=C(OCF)c1cccc([N+](=O)[O-])c1 + O -> O=C(O)c1cccc([N+](=O)[O-])c1 + OCF: hydrolysis of the C(=O)-O bond, -1.7
- FC(F)c1cc(NCc2ccnnc2)cc2ncnnc12 + C -> Cc1cc(NCc2ccnnc2)cc2ncnnc12 + FCF: exchange of groups with methane, 14.3
- CC(=O)C1(NN)CC1 + CN -> CN=C(C)C1(NN)CC1 + O: imine formation with methylamine, 9.0
- O=Cc1ccc2nc(O)[nH]c2c1 + CN -> CN=Cc1ccc2nc(O)[nH]c2c1 + O: imine formation with methylamine, -15.5
- c1ccn(-c2ccncc2)c1 + O[N+](=O)[O-] -> O=[N+]([O-])c1cccn1-c1ccncc1 + O: nitration of the aromatic ring with nitric acid, -102.0
- [SiH3]COC(=S)COc1ccccc1 + C -> CCOc1ccccc1 + [SiH3]COC=S: exchange of groups with methane, 24.2
- CC(=O)C(O)C(=O)OCc1ccccc1 + [H][H] -> CC(O)C(O)C(=O)OCc1ccccc1: hydrogenation of the C=O bond, -66.4